Bond lengths and angles, computed (gas phase, atoms numbered as in the SMILES, hydrogens last)

C[C@@H]1CC[C@@H](Oc2ccccc2)[C@H]1/C=N\O:

bond     length (Å)
C1-C2    1.516
C2-C3    1.532
C3-C4    1.543
C4-C5    1.539
C5-O6    1.428
O6-C7    1.361
C7:C8    1.396
C8:C9    1.385
C9:C10   1.394
C10:C11  1.386
C11:C12  1.395
C5-C13   1.527
C13-C14  1.491
C14=N15  1.277
N15-O16  1.408
C13-C2   1.538
C12:C7   1.393

angle      value (degrees)
C1-C2-C3   114.4
C1-C2-C13  114.1
C3-C2-C13  101.7
C2-C3-C4   105.9
C3-C4-C5   105.9
C4-C5-O6   111.0
C4-C5-C13  104.2
O6-C5-C13  106.8
C5-O6-C7   118.0
O6-C7-C8   115.4
O6-C7-C12  124.6
C8-C7-C12  119.9
C7-C8-C9   120.1
C8-C9-C10  120.5

C[C@H]1CC[C@@H](Oc2ccnc(O)n2)CC1:

bond     length (Å)
C1-C2    1.521
C2-C3    1.527
C3-C4    1.525
C4-C5    1.520
C5-O6    1.451
O6-C7    1.331
C7:C8    1.404
C8:C9    1.373
C9:N10   1.345
N10:C11  1.323
C11-O12  1.340
C11:N13  1.332
C5-C14   1.517
C14-C15  1.525
C15-C2   1.527
N13:C7   1.322

angle      value (degrees)
C1-C2-C3   111.3
C1-C2-C15  111.2
C3-C2-C15  109.8
C2-C3-C4   111.9
C3-C4-C5   111.8
C4-C5-O6   109.9
C4-C5-C14  111.7
O6-C5-C14  105.5
C5-O6-C7   118.4
O6-C7-C8   117.1
O6-C7-N13  120.2
C8-C7-N13  122.6
C7-C8-C9   115.8
C8-C9-N10  123.1

C[C@@H]1CC[C@@H]([P@@](C)CP(C)C)O[C@@H]2N[C@@H](C=O)[C@@H]12:

bond     length (Å)
C1-C2    1.523
C2-C3    1.533
C3-C4    1.535
C4-C5    1.538
C5-P6    1.856
P6-C7    1.837
P6-C8    1.841
C8-P9    1.845
P9-C10   1.836
P9-C11   1.836
C5-O12   1.430
O12-C13  1.397
C13-N14  1.463
N14-C15  1.472
C15-C16  1.504
C16=O17  1.208
C15-C18  1.561
C18-C2   1.511
C18-C13  1.528

angle      value (degrees)
C1-C2-C3   110.2
C1-C2-C18  112.6
C3-C2-C18  108.5
C2-C3-C4   116.9
C3-C4-C5   115.3
C4-C5-P6   110.6
C4-C5-O12  115.0
P6-C5-O12  108.8
C5-P6-C7   99.9
C5-P6-C8   98.8
C7-P6-C8   99.7
P6-C8-P9   111.2
C8-P9-C10  98.8
C8-P9-C11  99.1

C[C@@H]1CC[C@@H]([P@@](C)CP(C)C)O[C@H]2N[C@H](C=O)[C@H]12:

bond     length (Å)
C1-C2    1.524
C2-C3    1.543
C3-C4    1.536
C4-C5    1.536
C5-P6    1.857
P6-C7    1.837
P6-C8    1.842
C8-P9    1.844
P9-C10   1.836
P9-C11   1.836
C5-O12   1.424
O12-C13  1.400
C13-N14  1.456
N14-C15  1.472
C15-C16  1.504
C16=O17  1.208
C15-C18  1.567
C18-C2   1.523
C18-C13  1.530

angle      value (degrees)
C1-C2-C3   108.5
C1-C2-C18  115.8
C3-C2-C18  108.7
C2-C3-C4   117.5
C3-C4-C5   115.0
C4-C5-P6   110.6
C4-C5-O12  114.3
P6-C5-O12  109.0
C5-P6-C7   99.9
C5-P6-C8   98.8
C7-P6-C8   99.2
P6-C8-P9   111.9
C8-P9-C10  98.9
C8-P9-C11  99.3

C[C@H]1CC[C@H](S(=O)(=O)[C@@]2(B(O)O)CCO[C@@H](B(O)O)CC2)CC1:

bond     length (Å)
C1-C2    1.521
C2-C3    1.527
C3-C4    1.528
C4-C5    1.524
C5-S6    1.802
S6=O7    1.438
S6=O8    1.452
S6-C9    1.812
C9-B10   1.621
B10-O11  1.350
B10-O12  1.362
C9-C13   1.538
C13-C14  1.523
C14-O15  1.422
O15-C16  1.432
C16-B17  1.593
B17-O18  1.351
B17-O19  1.363
C16-C20  1.545
C20-C21  1.528
C5-C22   1.523
C22-C23  1.528
C23-C2   1.527
C21-C9   1.544

angle      value (degrees)
C1-C2-C3   111.2
C1-C2-C23  111.1
C3-C2-C23  110.4
C2-C3-C4   112.3
C3-C4-C5   108.6
C4-C5-S6   115.8
C4-C5-C22  111.6
S6-C5-C22  116.6
C5-S6-O7   106.3
C5-S6-O8   103.8
C5-S6-C9   114.9
O7-S6-O8   118.6
O7-S6-C9   106.8
O8-S6-C9   106.7